## Calculated bonds broken and formed (gas phase, 298.15 K, bond dissociation enthalpies in kJ/mol, ±2 kJ/mol)

CC(=O)CC(=O)CNC(C)=O + BrBr (bromine) -> CC(=O)Br + CC(=O)NCC(=O)CBr
Broken: C-C in CC(=O)CC(=O)CNC(C)=O 319.7, Br-Br in BrBr (bromine) 192.5
Formed: C-Br in CC(=O)Br 290.0, C-Br in CC(=O)NCC(=O)CBr 256.4
ΔH = 512.2 - 546.4 = -34.2 kJ/mol

CC(=O)CC(C)C + N (ammonia) -> CC(=O)CN + CCC (propane)
Broken: C-C in CC(=O)CC(C)C 345.4, N-H in N (ammonia) 448.6
Formed: C-N in CC(=O)CN 337.7, C-H in CCC (propane) 411.8
ΔH = 794.0 - 749.5 = 44.5 kJ/mol